Enthalpies of isomers, calculated (isolated molecules, 298.15 K, machine-learned potential, ±1.2 kJ/mol)

**C12H18ClN3S2**

| isomer | ΔH relative to the lowest isomer listed (kJ/mol) |
| --- | --- |
| CS[C@H](S)N[C@@H]1CCc2nc(CN)c(C)c(Cl)c21 | 0.0 |
| CS[C@H](S)N[C@H]1CCc2nc(CN)c(C)c(Cl)c21 | 1.2 |

**C14H19F3OS3**

| isomer | ΔH relative to the lowest isomer listed (kJ/mol) |
| --- | --- |
| FC(F)(F)O[C@H]1CCSCC[C@@H]1C#C[C@H]1SCCC[C@H]1S | 0.0 |
| FC(F)(F)O[C@H]1CCSCC[C@@H]1C#C[C@H]1SCCC[C@@H]1S | 8.2 |
| FC(F)(F)O[C@H]1CCSCC[C@H]1C#C[C@@H]1SCCC[C@H]1S | 9.0 |
| FC(F)(F)O[C@H]1CCSCC[C@H]1C#C[C@@H]1SCCC[C@@H]1S | 10.4 |